**Computed vibrations (isolated molecules, harmonic)**

NC(=O)c1cccc(/C=C\[N+](=O)[O-])c1, C9H8N2O3

Harmonic vibrations (cm^-1): 25, 38, 66, 76, 149, 170, 201, 264, 322, 371, 411, 415, 420, 469, 509, 553, 572, 611, 641, 670, 712, 728, 766, 798, 824, 836, 899, 932, 950, 974, 988, 1008, 1018, 1095, 1115, 1146, 1185, 1211, 1254, 1321, 1352, 1380, 1392, 1416, 1470, 1520, 1583, 1629, 1632, 1656, 1689, 1760, 3158, 3179, 3202, 3216, 3218, 3252, 3591, 3721
Zero-point energy: 429 kJ/mol
Entropy at 298.15 K (vibrations below 60 cm^-1 counted as 60): 464.0 J/(mol K)
Rotational constants (GHz): 1.062, 0.484, 0.347

OCc1nc(Cc2ccccc2)cs1, C11H11NOS

Harmonic vibrations (cm^-1): 23, 28, 44, 60, 144, 174, 226, 240, 328, 333, 369, 397, 410, 474, 517, 568, 589, 628, 640, 657, 712, 760, 777, 798, 848, 860, 881, 932, 944, 988, 989, 1006, 1020, 1026, 1050, 1087, 1100, 1153, 1172, 1178, 1199, 1199, 1230, 1261, 1277, 1333, 1334, 1362, 1385, 1471, 1482, 1488, 1513, 1532, 1536, 1573, 1633, 1656, 3012, 3044, 3066, 3085, 3172, 3173, 3187, 3196, 3208, 3257, 3742
Zero-point energy: 519 kJ/mol
Entropy at 298.15 K (vibrations below 60 cm^-1 counted as 60): 471.2 J/(mol K)
Rotational constants (GHz): 1.702, 0.280, 0.263

FC(F)(F)[C@H]1C[C@@H]1/C=C/Br, C6H6BrF3

Harmonic vibrations (cm^-1): 48, 66, 83, 137, 166, 224, 261, 337, 398, 420, 511, 546, 590, 651, 758, 789, 803, 874, 928, 959, 962, 1019, 1082, 1094, 1112, 1149, 1187, 1197, 1235, 1238, 1298, 1318, 1368, 1462, 1520, 1670, 3162, 3164, 3174, 3198, 3221, 3255
Zero-point energy: 291 kJ/mol
Entropy at 298.15 K (vibrations below 60 cm^-1 counted as 60): 426.9 J/(mol K)
Rotational constants (GHz): 3.187, 0.261, 0.256

FC(F)(F)[C@H]1C[C@@H]1/C=C\Br, C6H6BrF3

Harmonic vibrations (cm^-1): 26, 53, 94, 144, 176, 256, 311, 369, 421, 479, 534, 557, 588, 651, 680, 721, 807, 875, 925, 941, 962, 995, 1078, 1090, 1118, 1146, 1185, 1201, 1229, 1260, 1297, 1315, 1376, 1464, 1514, 1682, 3145, 3158, 3195, 3204, 3235, 3254
Zero-point energy: 291 kJ/mol
Entropy at 298.15 K (vibrations below 60 cm^-1 counted as 60): 421.5 J/(mol K)
Rotational constants (GHz): 2.024, 0.369, 0.344